Heats of reaction (calculated, isolated molecules, 298.15 K, ±0.7 kcal/mol):

| reaction | type | ΔH (kcal/mol) |
| --- | --- | --- |
| O=C(O)c1ccnnn1 + O[N+](=O)[O-] ⇌ O=C(O)c1nnncc1[N+](=O)[O-] + O | nitration of the aromatic ring with nitric acid | -15.3 |
| O=C(O)c1ccnnn1 + C ⇌ Cc1ccnnn1 + O=CO | exchange of groups with methane | 4.8 |